**Bond dissociation enthalpy by substituent, computed (isolated molecules, 298.15 K, ±2 kJ/mol)**

substituent      molecule                   product                            bond dissociation enthalpy (kJ/mol)
dimethylamino    CN(C)c1cccc(C=O)c1         CN(C)c1[c]c(C=O)ccc1 + [H]         471.2
methyl           Cc1cccc(C=O)c1             Cc1[c]c(C=O)ccc1 + [H]             473.4
aminomethyl      NCc1cccc(C=O)c1            NCc1[c]c(C=O)ccc1 + [H]            474.3
tert-butyl       CC(C)(C)c1cccc(C=O)c1      CC(C)(C)c1[c]c(C=O)ccc1 + [H]      475.0
methoxy          COc1cccc(C=O)c1            COc1[c]c(C=O)ccc1 + [H]            478.4
methoxycarbonyl  COC(=O)c1cccc(C=O)c1       COC(=O)c1[c]c(C=O)ccc1 + [H]       478.8
amino            Nc1cccc(C=O)c1             Nc1[c]c(C=O)ccc1 + [H]             479.1
bromo            O=Cc1cccc(Br)c1            O=Cc1[c]c(Br)ccc1 + [H]            480.0
trifluoromethyl  O=Cc1cccc(C(F)(F)F)c1      O=Cc1[c]c(C(F)(F)F)ccc1 + [H]      480.8
hydroxy          O=Cc1cccc(O)c1             O=Cc1[c]c(O)ccc1 + [H]             480.8
methylsulfonyl   CS(=O)(=O)c1cccc(C=O)c1    CS(=O)(=O)c1[c]c(C=O)ccc1 + [H]    481.5
nitro            O=Cc1cccc([N+](=O)[O-])c1  O=Cc1[c]c([N+](=O)[O-])ccc1 + [H]  486.7

substituent    molecule              product                       bond dissociation enthalpy (kJ/mol)
amino          N#CC1=CC(N)C1         N#CC1=[C]C(N)C1 + [H]         470.1
cyclobutyl     N#CC1=CC(C2CCC2)C1    N#CC1=[C]C(C2CCC2)C1 + [H]    471.0
methyl         CC1C=C(C#N)C1         CC1[C]=C(C#N)C1 + [H]         471.7
methoxymethyl  COCC1C=C(C#N)C1       COCC1[C]=C(C#N)C1 + [H]       472.9
H              N#CC1=CCC1            N#CC1=[C]CC1 + [H]            473.2
acetyl         CC(=O)C1C=C(C#N)C1    CC(=O)C1[C]=C(C#N)C1 + [H]    473.4
methylthio     CSC1C=C(C#N)C1        CSC1[C]=C(C#N)C1 + [H]        474.2
4-pyridyl      N#CC1=CC(c2ccncc2)C1  N#CC1=[C]C(c2ccncc2)C1 + [H]  474.4
fluoro         N#CC1=CC(F)C1         N#CC1=[C]C(F)C1 + [H]         479.8

substituent       molecule                    product                             bond dissociation enthalpy (kJ/mol)
methyl            COCc1cccc(C)c1              COCc1c[c]cc(C)c1 + [H]              470.3
2-oxopropyl       COCc1cccc(CC(C)=O)c1        COCc1c[c]cc(CC(C)=O)c1 + [H]        470.8
diazomethyl       COCc1cccc(C=[N+]=[N-])c1    COCc1c[c]cc(C=[N+]=[N-])c1 + [H]    470.9
hydroperoxy       COCc1cccc(OO)c1             COCc1c[c]cc(OO)c1 + [H]             471.2
methylperoxy      COCc1cccc(OOC)c1            COCc1c[c]cc(OOC)c1 + [H]            471.6
phosphono         COCc1cccc(P(=O)(O)O)c1      COCc1c[c]cc(P(=O)(O)O)c1 + [H]      471.9
trifluoromethoxy  COCc1cccc(OC(F)(F)F)c1      COCc1c[c]cc(OC(F)(F)F)c1 + [H]      473.2
nitroamino        COCc1cccc(N[N+](=O)[O-])c1  COCc1c[c]cc(N[N+](=O)[O-])c1 + [H]  473.3